# Enthalpies of homolysis, computed (gas phase, 298.15 K, ±0.02 eV)

## NC(=O)C1CCC(N)CC1

| bond | radicals formed | enthalpy of homolysis (eV) |
| --- | --- | --- |
| N-H | [NH]C(=O)C1CCC(N)CC1 + [H] (hydrogen atom) | 4.848 |
| N-H | [NH]C1CCC(C(N)=O)CC1 + [H] (hydrogen atom) | 4.367 |
| C-H | NC(=O)C1C[CH]C(N)CC1 + [H] (hydrogen atom) | 4.333 |
| C-H | NC(=O)C1[CH]CC(N)CC1 + [H] (hydrogen atom) | 4.291 |
| C-N | [NH2] (amino radical) + NC1CCC([C]=O)CC1 | 4.266 |
| C-H | NC(=O)[C]1CCC(N)CC1 + [H] (hydrogen atom) | 4.022 |
| C-H | N[C]1CCC(C(N)=O)CC1 + [H] (hydrogen atom) | 3.961 |
| C-N | NC(=O)C1CC[CH]CC1 + [NH2] (amino radical) | 3.777 |
| C-C | N[C]=O + NC1CC[CH]CC1 | 3.754 |

## NC(=O)C1CCC(O)CC1

| bond | radicals formed | enthalpy of homolysis (eV) |
| --- | --- | --- |
| N-H | [NH]C(=O)C1CCC(O)CC1 + [H] (hydrogen atom) | 4.852 |
| O-H | NC(=O)C1CCC([O])CC1 + [H] (hydrogen atom) | 4.594 |
| C-H | NC(=O)C1C[CH]C(O)CC1 + [H] (hydrogen atom) | 4.329 |
| C-H | NC(=O)C1[CH]CC(O)CC1 + [H] (hydrogen atom) | 4.285 |
| C-N | [NH2] (amino radical) + O=[C]C1CCC(O)CC1 | 4.272 |
| C-O | NC(=O)C1CC[CH]CC1 + [OH] (hydroxyl radical) | 4.172 |
| C-H | NC(=O)C1CC[C](O)CC1 + [H] (hydrogen atom) | 4.094 |
| C-H | NC(=O)[C]1CCC(O)CC1 + [H] (hydrogen atom) | 4.022 |
| C-C | N[C]=O + OC1CC[CH]CC1 | 3.751 |

## NC(=O)C1CCCCC1 (carbamoylcyclohexane)

| bond | radicals formed | enthalpy of homolysis (eV) |
| --- | --- | --- |
| N-H | [NH]C(=O)C1CCCCC1 + [H] (hydrogen atom) | 4.842 |
| C-H | NC(=O)C1[CH]CCCC1 + [H] (hydrogen atom) | 4.309 |
| C-H | NC(=O)C1CC[CH]CC1 + [H] (hydrogen atom) | 4.304 |
| C-H | NC(=O)C1C[CH]CCC1 + [H] (hydrogen atom) | 4.288 |
| C-N | [NH2] (amino radical) + O=[C]C1CCCCC1 | 4.257 |
| C-H | NC(=O)[C]1CCCCC1 + [H] (hydrogen atom) | 4.004 |
| C-C | N[C]=O + [CH]1CCCCC1 | 3.746 |

## NC1CCC(Br)CC1

| bond | radicals formed | enthalpy of homolysis (eV) |
| --- | --- | --- |
| N-H | [NH]C1CCC(Br)CC1 + [H] (hydrogen atom) | 4.378 |
| C-H | NC1[CH]CC(Br)CC1 + [H] (hydrogen atom) | 4.334 |
| C-H | NC1CC[C](Br)CC1 + [H] (hydrogen atom) | 4.237 |
| C-H | NC1C[CH]C(Br)CC1 + [H] (hydrogen atom) | 4.171 |
| C-H | N[C]1CCC(Br)CC1 + [H] (hydrogen atom) | 3.956 |
| C-N | [NH2] (amino radical) + BrC1CC[CH]CC1 | 3.768 |
| C-Br | NC1CC[CH]CC1 + [Br] (bromine atom) | 3.136 |